# Calculated enthalpies of isomers of C14H18O2S (isolated molecules, 298.15 K, ±0.012 eV)

isomer: ΔH relative to the lowest isomer listed (eV)
C=C[C@H](S/C=C/CCO)c1ccc(OC)cc1: 0.084
C=C[C@H](S/C=C\CCO)c1ccc(OC)cc1: 0.000